## Conformers, computed (gas phase, atoms numbered as in the SMILES, hydrogens last, machine-learned potential, ±0.1 kcal/mol)

### C=C[C@@H](S/C=C\[N+](=O)[O-])c1ccc(C)cc1

conformer,shape,energy above the lowest (kcal/mol)
1,C1-C2-C3-S4 115°; C2-C3-S4-C5 -59°; C3-S4-C5-C6 -177°; C5-C6-N7-O8 179°; C2-C3-C10-C11 118°,0.00
2,C1-C2-C3-S4 108°; C2-C3-S4-C5 172°; C3-S4-C5-C6 178°; C5-C6-N7-O8 -180°; C2-C3-C10-C11 -65°,0.46
3,C1-C2-C3-S4 -4°; C2-C3-S4-C5 178°; C3-S4-C5-C6 178°; C5-C6-N7-O8 1°; C2-C3-C10-C11 121°,1.13

### NNc1c(CCO)cnnc1NC(=O)c1nnns1

conformer,shape,energy above the lowest (kcal/mol)
1,H20-N1-N2-C3 -92°; N1-N2-C3-C4 -64°; C3-C4-C5-C6 108°; C4-C5-C6-O7 -55°; C5-C6-O7-H27 -26°; hydrogen bond N2-H···O14 1.86 Å,0.00
2,H20-N1-N2-C3 85°; N1-N2-C3-C4 -135°; C3-C4-C5-C6 81°; C4-C5-C6-O7 -68°; C5-C6-O7-H27 -178°; hydrogen bond N2-H···O7 2.18 Å,0.54
3,H20-N1-N2-C3 85°; N1-N2-C3-C4 -134°; C3-C4-C5-C6 81°; C4-C5-C6-O7 -68°; C5-C6-O7-H27 -177°; hydrogen bond N2-H···O7 2.19 Å,1.92
4,H20-N1-N2-C3 31°; N1-N2-C3-C4 65°; C3-C4-C5-C6 156°; C4-C5-C6-O7 -59°; C5-C6-O7-H27 -179°; hydrogen bond N2-H···O14 1.95 Å,4.19

### NS(=O)(=O)[C@@H]1C[C@@H](/C=N/c2nncnc2O)C[C@@H]2CCC[C@@H]21

conformer,shape,energy above the lowest (kcal/mol)
1,H23-N1-S2-O3 130°; N1-S2-C5-C6 -71°; C6-C7-C8-N9 7°; C8-N9-C10-N11 18°; N14-C15-O16-H31 178°; hydrogen bond O16-H···N9 2.15 Å,0.00
2,H23-N1-S2-O3 -118°; N1-S2-C5-C6 -67°; C6-C7-C8-N9 132°; C8-N9-C10-N11 44°; N14-C15-O16-H31 1°; S2 on C5 equatorial; C8 on C7 axial; C19 on C18 equatorial; C21 on C22 axial,0.02
3,H23-N1-S2-O3 -134°; N1-S2-C5-C6 55°; C6-C7-C8-N9 2°; C8-N9-C10-N11 45°; N14-C15-O16-H31 2°; S2 on C5 equatorial; C8 on C7 axial; C19 on C18 equatorial; C21 on C22 axial,0.30
4,H23-N1-S2-O3 -4°; N1-S2-C5-C6 -179°; C6-C7-C8-N9 -113°; C8-N9-C10-N11 -15°; N14-C15-O16-H31 -178°; S2 on C5 equatorial; C8 on C7 axial; C19 on C18 equatorial; C21 on C22 axial; hydrogen bond O16-H···N9 2.10 Å,0.98
5,H23-N1-S2-O3 128°; N1-S2-C5-C6 -63°; C6-C7-C8-N9 8°; C8-N9-C10-N11 -43°; N14-C15-O16-H31 -1°,3.05

### NCc1cc(/N=N/c2ccncn2)cc(NN)c1

conformer,shape,energy above the lowest (kcal/mol)
1,H19-N1-C2-C3 -69°; N1-C2-C3-C4 154°; C4-C5-N6-N7 178°; N6-N7-C8-C9 0°; C14-C15-N16-N17 22°,0.00
2,H19-N1-C2-C3 -69°; N1-C2-C3-C4 139°; C4-C5-N6-N7 -1°; N6-N7-C8-C9 23°; C14-C15-N16-N17 -159°,0.54
3,H19-N1-C2-C3 -69°; N1-C2-C3-C4 152°; C4-C5-N6-N7 0°; N6-N7-C8-C9 24°; C14-C15-N16-N17 25°,0.69
4,H19-N1-C2-C3 57°; N1-C2-C3-C4 83°; C4-C5-N6-N7 -4°; N6-N7-C8-C9 8°; C14-C15-N16-N17 24°,1.24
5,H19-N1-C2-C3 58°; N1-C2-C3-C4 87°; C4-C5-N6-N7 -7°; N6-N7-C8-C9 -30°; C14-C15-N16-N17 -25°,1.28

### COCc1ccnc([SiH3])n1

conformer,shape,energy above the lowest (kcal/mol)
1,C1-O2-C3-C4 -180°; O2-C3-C4-C5 -1°,0.00
2,C1-O2-C3-C4 78°; O2-C3-C4-C5 19°,0.67
3,C1-O2-C3-C4 -71°; O2-C3-C4-C5 101°,3.39
4,C1-O2-C3-C4 -69°; O2-C3-C4-C5 160°,3.46

### C[Si](C)(C)[C@@H]1C[C@H](Cl)CCS1

conformer,shape,energy above the lowest (kcal/mol)
1,C1-Si2-C5-C6 -58°; Si2 on C5 equatorial; Cl8 on C7 equatorial,0.00
2,C1-Si2-C5-C6 -70°,4.44
3,C1-Si2-C5-C6 -54°,5.68